Distorted molecules, calculated forces (eV/Å, ±0.009) and positions (Å). Atoms in the order of the SMILES, hydrogens last

OC[SiH2]OC[C@H]1CO1:

Energy above the relaxed shape: 0.739 eV

atom Fx Fy Fz x y z
O1 -0.443 0.519 -0.082 0.400 -1.585 -1.669
C2 2.289 -1.724 -0.444 0.027 -2.117 -0.394
Si3 0.161 -5.260 1.718 0.989 -1.272 0.938
O4 -1.864 6.178 -0.149 0.834 0.241 0.959
C5 0.398 -1.235 1.250 -0.456 0.911 1.114
C6 -0.474 -0.445 1.598 -0.865 1.674 -0.115
C7 0.022 -1.463 0.731 0.078 2.076 -1.118
O8 0.062 0.001 -0.988 -0.797 0.927 -1.291
H9 0.389 -0.772 0.066 -0.016 -0.696 -1.718
H10 -0.119 1.490 -0.159 0.280 -3.238 -0.373
H11 -2.275 0.215 0.213 -0.997 -2.108 -0.238
H12 0.431 -0.193 -0.116 2.414 -1.497 0.806
H13 0.344 0.341 -1.129 0.505 -1.845 2.330
H14 0.373 0.774 -0.509 -1.208 0.111 1.370
H15 0.193 -0.083 -0.726 -0.420 1.539 2.029
H16 0.060 0.036 0.136 -1.787 2.238 -0.010
H17 -0.367 1.767 -1.492 -0.187 2.882 -1.691
H18 0.821 -0.146 0.082 1.097 1.817 -1.004

COC(=O)CC(=N)CCO:

Energy above the relaxed shape: 0.976 eV

atom Fx Fy Fz x y z
C1 0.008 0.023 0.025 1.312 3.017 -0.678
O2 0.001 0.003 0.014 0.194 2.259 -0.197
C3 0.003 -0.030 -0.063 -0.272 1.348 -1.062
O4 -0.032 0.049 0.027 0.178 1.173 -2.164
C5 0.028 0.007 0.008 -1.400 0.553 -0.448
C6 0.296 0.119 -0.208 -0.850 -0.544 0.443
N7 0.036 -0.020 0.035 -1.011 -0.579 1.707
C8 2.792 1.358 -1.317 -0.061 -1.626 -0.241
C9 0.366 0.210 -0.102 0.340 -2.762 0.683
O10 -0.048 -0.083 -0.002 1.207 -2.338 1.714
H11 -0.005 -0.003 -0.008 1.024 3.598 -1.549
H12 0.012 -0.013 0.001 2.128 2.352 -0.945
H13 -0.009 -0.009 -0.013 1.596 3.666 0.142
H14 -0.015 0.000 -0.018 -1.967 0.112 -1.265
H15 -0.001 -0.011 -0.004 -2.037 1.215 0.135
H16 -0.013 -0.030 -0.013 -1.553 0.220 2.031
H17 0.254 0.133 -0.123 -0.653 -2.013 -1.077
H18 -3.596 -1.768 1.778 1.098 -1.041 -0.821
H19 -0.007 -0.001 0.001 0.876 -3.519 0.115
H20 -0.061 0.047 -0.025 -0.559 -3.226 1.099
H21 -0.004 0.019 0.008 0.683 -1.727 2.244

NC[C@@H]1C=C[C@H](O)C=C1:

Energy above the relaxed shape: 3.481 eV

atom Fx Fy Fz x y z
N1 -9.262 0.230 -2.511 1.612 -1.128 0.368
C2 -7.793 -7.119 -3.411 1.026 -0.532 1.521
C3 -0.381 -0.885 -0.007 -0.325 0.229 1.230
C4 6.595 7.667 -2.031 -1.395 -0.682 0.525
C5 -2.583 -2.634 -5.159 -1.486 -0.385 -0.734
C6 -2.882 -3.654 -3.085 -0.711 0.586 -1.635
O7 -1.176 0.170 -0.868 0.305 -0.096 -2.402
C8 1.568 5.160 7.005 -0.125 1.582 -0.909
C9 -0.123 -1.579 -5.171 -0.029 1.519 0.534
H10 1.990 1.306 0.514 0.985 -1.925 0.043
H11 7.394 -1.761 0.412 2.490 -1.264 0.435
H12 6.847 6.929 4.445 1.606 0.070 1.865
H13 -0.010 0.649 0.528 0.791 -1.361 2.207
H14 -0.208 -0.122 1.173 -0.727 0.539 2.167
H15 -4.055 -5.628 3.876 -1.883 -1.343 0.968
H16 1.536 1.709 1.600 -2.206 -1.087 -1.412
H17 0.676 0.168 1.475 -1.407 0.878 -2.494
H18 1.526 -0.725 1.201 0.882 -0.405 -1.738
H19 0.235 -0.579 -0.199 0.092 2.571 -1.328
H20 0.104 0.700 0.212 0.523 2.240 1.088

N#CC[C@H](O)[C@@H](O)CF:

Energy above the relaxed shape: 3.368 eV

atom Fx Fy Fz x y z
N1 -3.510 -11.844 3.785 0.798 3.571 0.824
C2 3.528 11.875 -3.712 0.390 2.194 1.269
C3 0.003 0.008 -0.066 -0.023 0.842 1.635
C4 -0.014 -0.087 -0.131 -0.559 0.084 0.426
O5 -0.009 -0.012 0.004 -1.053 -1.138 0.947
C6 -0.021 -0.005 0.012 0.540 -0.180 -0.609
O7 0.017 0.010 0.000 1.482 -1.094 -0.096
C8 0.000 0.008 -0.010 -0.028 -0.637 -1.934
F9 -0.008 -0.005 0.005 -0.881 -1.731 -1.746
H10 0.073 -0.011 0.015 0.828 0.303 2.050
H11 -0.054 0.033 0.053 -0.799 0.894 2.396
H12 -0.013 0.019 0.007 -1.362 0.664 -0.038
H13 0.011 0.016 0.014 -1.455 -1.623 0.219
H14 0.002 0.019 0.008 1.074 0.753 -0.807
H15 -0.010 -0.018 0.007 0.983 -1.780 0.358
H16 0.008 -0.009 0.004 -0.617 0.154 -2.398
H17 -0.004 0.002 0.003 0.771 -0.958 -2.598

CC#CC(=S)Cc1ccc(Cl)cc1:

Energy above the relaxed shape: 1.458 eV

atom Fx Fy Fz x y z
C1 -0.169 -0.614 1.546 2.981 -2.303 0.805
C2 -4.955 0.016 -0.245 1.587 -2.151 0.531
C3 7.101 -1.091 0.387 0.336 -2.074 0.388
C4 -2.797 3.280 1.637 -0.959 -2.033 0.021
S5 -0.630 -1.130 -1.028 -1.800 -3.024 -0.889
C6 -1.756 -0.193 -1.707 -1.642 -0.756 0.720
C7 -1.023 -2.344 -3.209 -1.174 0.581 0.175
C8 -1.129 1.462 -1.237 -0.098 1.239 0.712
C9 -2.750 -3.792 -0.982 0.364 2.441 0.129
C10 0.076 1.788 -0.861 -0.144 2.766 -1.084
Cl11 -0.178 -0.835 0.425 0.384 4.287 -1.866
C12 -1.091 -2.241 0.341 -1.150 2.067 -1.710
C13 3.414 3.469 3.260 -1.692 0.873 -1.165
H14 -0.269 0.103 -0.803 3.165 -2.863 1.751
H15 0.807 1.518 0.175 3.393 -1.356 0.971
H16 0.653 -0.748 -0.865 3.480 -2.746 -0.009
H17 0.466 -0.513 1.814 -1.436 -0.741 1.743
H18 1.484 -0.077 -0.035 -2.776 -0.830 0.614
H19 0.914 -0.316 1.500 0.227 0.891 1.635
H20 3.495 2.707 2.005 1.077 2.933 0.582
H21 -0.337 0.563 -1.232 -1.536 2.416 -2.617
H22 -1.324 -1.014 -0.889 -2.518 0.384 -1.546

C[S@](=O)CO[SiH2]c1ccncc1:

Energy above the relaxed shape: 0.401 eV

atom Fx Fy Fz x y z
C1 0.042 0.018 0.012 1.463 -2.279 2.648
S2 0.010 -0.014 -0.003 1.479 -0.589 2.049
O3 -0.014 0.005 0.007 0.079 -0.092 2.159
C4 0.014 -0.006 0.019 1.649 -0.995 0.280
O5 -0.012 0.000 -0.017 0.571 -1.744 -0.168
Si6 0.003 -0.028 0.070 -0.976 -1.187 -0.413
C7 -0.013 -0.378 0.268 -0.973 0.601 -0.938
C8 -0.163 -2.011 1.564 -0.776 0.925 -2.284
C9 0.997 1.728 -6.762 -0.788 2.231 -2.575
N10 -0.355 0.792 1.960 -0.957 3.276 -1.837
C11 -0.116 0.374 0.665 -1.154 2.969 -0.552
C12 -0.008 0.030 -0.023 -1.166 1.669 -0.058
H13 0.000 0.001 -0.006 1.231 -2.229 3.708
H14 -0.022 0.007 0.002 2.450 -2.718 2.501
H15 -0.020 -0.019 -0.015 0.698 -2.832 2.111
H16 -0.006 0.002 -0.002 2.576 -1.553 0.144
H17 -0.002 0.009 -0.007 1.720 -0.026 -0.220
H18 -0.002 0.004 -0.008 -1.434 -1.991 -1.562
H19 -0.005 -0.013 -0.002 -1.850 -1.432 0.740
H20 0.002 0.236 -0.070 -0.633 0.150 -3.028
H21 -0.323 -0.721 2.291 -0.620 2.520 -3.718
H22 -0.011 -0.022 0.054 -1.303 3.807 0.117
H23 0.002 0.010 0.001 -1.304 1.492 0.999